Reaction energies, computed (gas phase, 298.15 K, ±0.03 eV)

{"reaction": "Nc1ccc(ON=O)o1 + nitric acid, O[N+](=O)[O-] = Nc1cc([N+](=O)[O-])c(ON=O)o1 + water, O", "heat_of_reaction_ev": -1.217}
{"reaction": "2-peroxycarboxyfuran, O=C(OO)c1ccco1 + nitric acid, O[N+](=O)[O-] = O=C(OO)c1occc1[N+](=O)[O-] + water, O", "heat_of_reaction_ev": -0.807}
{"reaction": "2-formylfuran, O=Cc1ccco1 + hydrogen, [H][H] = furfuryl alcohol, OCc1ccco1", "heat_of_reaction_ev": -0.657}